Vibrations of C#CCC[C@@H](C)OC(=O)CN, C8H13NO2, calculated (isolated molecules, harmonic):

Frequencies (harmonic, cm-1): 39, 48, 68, 76, 93, 138, 167, 209, 216, 247, 289, 316, 342, 409, 442, 505, 579, 594, 646, 651, 712, 766, 846, 898, 922, 946, 950, 962, 983, 1017, 1107, 1135, 1160, 1173, 1191, 1229, 1240, 1303, 1329, 1370, 1389, 1395, 1405, 1408, 1423, 1471, 1481, 1497, 1497, 1517, 1681, 1793, 2177, 3047, 3052, 3058, 3063, 3087, 3091, 3107, 3110, 3128, 3143, 3465, 3514, 3590
Zero-point energy: 5.511 eV
Entropy at 298.15 K (vibrations below 60 cm^-1 counted as 60): 476.9 J/(mol K)
Rotational constants (GHz): 2.314, 0.456, 0.406